Computed reaction energies (gas phase, 298.15 K, machine-learned potential, ±0.5 kcal/mol):

reaction,type,heat of reaction (kcal/mol)
FC(F)(F)C1=CC1 + C (methane) = CC1=CC1 + FC(F)F (fluoroform),exchange of groups with methane,1.1
FC(F)(F)C1=CC1 + BrBr (bromine) = FC(F)(F)C1(Br)CC1Br,addition of bromine to the C=C bond,-48.3
FC(F)(F)C1=CC1 + O (water) = OC1CC1C(F)(F)F,addition of water to the C=C bond,-38.5
FC(F)(F)C1=CC1 + Br (hydrogen bromide) = FC(F)(F)C1CC1Br,addition of hydrogen bromide to the C=C bond,-43.8